## Computed conformers (gas phase, atoms numbered as in the SMILES, hydrogens last, from a machine-learned potential, ±0.004 eV)

### CN(C)C(C)(C)[C@@H]1SCC[C@@]2(C)C[C@@H](C(C)(C)C)CCC[C@@H]12

conformer: shape, ΔE (eV)
1: C1-N2-C4-C5 39°; N2-C4-C7-S8 78°; C13-C14-C15-C16 54°, 0.000
2: C1-N2-C4-C5 -150°; N2-C4-C7-S8 -52°; C13-C14-C15-C16 174°, 0.066
3: C1-N2-C4-C5 -173°; N2-C4-C7-S8 -160°; C13-C14-C15-C16 174°, 0.106
4: C1-N2-C4-C5 81°; N2-C4-C7-S8 -172°; C13-C14-C15-C16 59°, 0.121
5: C1-N2-C4-C5 177°; N2-C4-C7-S8 -44°; C13-C14-C15-C16 -178°, 0.147

### O=N[C@@H](CCCl)C(F)F

1: O1-N2-C3-C4 106°; N2-C3-C4-C5 -68°; C3-C4-C5-Cl6 -178°; N2-C3-C7-F8 64°, 0.000
2: O1-N2-C3-C4 101°; N2-C3-C4-C5 -76°; C3-C4-C5-Cl6 -67°; N2-C3-C7-F8 -62°, 0.019
3: O1-N2-C3-C4 97°; N2-C3-C4-C5 168°; C3-C4-C5-Cl6 56°; N2-C3-C7-F8 -66°, 0.034
4: O1-N2-C3-C4 96°; N2-C3-C4-C5 -75°; C3-C4-C5-Cl6 180°; N2-C3-C7-F8 170°, 0.040
5: O1-N2-C3-C4 98°; N2-C3-C4-C5 51°; C3-C4-C5-Cl6 74°; N2-C3-C7-F8 66°, 0.059

### C#CC[C@@H]1C[C@@H]1/C=C\CCO

1: C2-C3-C4-C5 149°; C5-C6-C7-C8 157°; C7-C8-C9-C10 95°; C8-C9-C10-O11 -67°; C9-C10-O11-H25 62°, 0.000
2: C2-C3-C4-C5 -85°; C5-C6-C7-C8 157°; C7-C8-C9-C10 95°; C8-C9-C10-O11 -64°; C9-C10-O11-H25 51°, 0.091
3: C2-C3-C4-C5 153°; C5-C6-C7-C8 65°; C7-C8-C9-C10 104°; C8-C9-C10-O11 -62°; C9-C10-O11-H25 53°, 0.124
4: C2-C3-C4-C5 167°; C5-C6-C7-C8 -158°; C7-C8-C9-C10 131°; C8-C9-C10-O11 -174°; C9-C10-O11-H25 62°, 0.135
5: C2-C3-C4-C5 159°; C5-C6-C7-C8 -167°; C7-C8-C9-C10 138°; C8-C9-C10-O11 66°; C9-C10-O11-H25 -173°, 0.147

### C#CC[C@@H]1C[C@H]1/C=C/CCO

1: C2-C3-C4-C5 154°; C5-C6-C7-C8 -146°; C7-C8-C9-C10 -107°; C8-C9-C10-O11 63°; C9-C10-O11-H25 -49°, 0.000
2: C2-C3-C4-C5 152°; C5-C6-C7-C8 -17°; C7-C8-C9-C10 109°; C8-C9-C10-O11 -63°; C9-C10-O11-H25 48°, 0.042
3: C2-C3-C4-C5 155°; C5-C6-C7-C8 99°; C7-C8-C9-C10 106°; C8-C9-C10-O11 -63°; C9-C10-O11-H25 47°, 0.052
4: C2-C3-C4-C5 -83°; C5-C6-C7-C8 92°; C7-C8-C9-C10 106°; C8-C9-C10-O11 -64°; C9-C10-O11-H25 48°, 0.061
5: C2-C3-C4-C5 -83°; C5-C6-C7-C8 36°; C7-C8-C9-C10 116°; C8-C9-C10-O11 177°; C9-C10-O11-H25 179°, 0.141